# Calculated binding of pairs of molecules (isolated molecules, best geometry found, against the relaxed molecules far apart, machine-learned potential, ±0.4 kJ/mol)

| pair | interaction energy (kJ/mol) | closest contact |
| --- | --- | --- |
| thiophene (c1ccsc1) with fluorobenzene (Fc1ccccc1) | -13.6 | C···C 3.35 Å |
| C#CCC(=C)C with dimethyl sulfide (CSC) | -16.7 | H···H 2.61 Å |
| CCCC=O with tetrahydrofuran (C1CCOC1) | -22.9 | H···H 2.37 Å |